Enthalpies of isomers (computed, isolated molecules, 298.15 K)

**C19H30N2O2S (±1.4 kJ/mol)**

| isomer | enthalpy above the lowest of these (kJ/mol) |
| --- | --- |
| O=C[C@@H]1CS[C@@H]1CC(=O)N[C@H]1CN[C@@H]2CC[C@H]3CCCC[C@@H]3C[C@H]12 | 0.0 |
| O=C[C@@H]1CS[C@H]1CC(=O)N[C@@H]1CN[C@H]2CC[C@@H]3CCCC[C@H]3C[C@H]21 | 0.9 |
| O=C[C@@H]1CS[C@H]1CC(=O)N[C@@H]1CN[C@H]2CC[C@@H]3CCCC[C@H]3C[C@@H]21 | 19.4 |
| O=C[C@@H]1CS[C@@H]1CC(=O)N[C@H]1CN[C@H]2CC[C@@H]3CCCC[C@@H]3C[C@H]21 | 32.9 |

**C16H24N6 (±1.3 kJ/mol)**

| isomer | enthalpy above the lowest of these (kJ/mol) |
| --- | --- |
| CNc1nc2c([nH]1)[C@@H](C(C)(C)[C@@H](N)c1cnccn1)CCC2 | 0.0 |
| CNc1nc2c([nH]1)[C@@H](C(C)(C)[C@H](N)c1cnccn1)CCC2 | 4.4 |

**C4H3N5 (±1.7 kJ/mol)**

| isomer | enthalpy above the lowest of these (kJ/mol) |
| --- | --- |
| c1nc2nnncc2[nH]1 | 0.0 |
| c1nnnc2[nH]ncc12 | 52.5 |

**C6H10N2O3 (±0.9 kJ/mol)**

| isomer | enthalpy above the lowest of these (kJ/mol) |
| --- | --- |
| CC(=O)OC/N=C/CC(N)=O | 0.0 |
| CC(=O)OC/N=C\CC(N)=O | 10.8 |

**C17H26N4OS2 (±4 kJ/mol)**

| isomer | enthalpy above the lowest of these (kJ/mol) |
| --- | --- |
| CC(C)c1nc(C(N)=O)ccc1NC[C@@H]1CS[C@H]2CSCN[C@@H]2C1 | 0.0 |
| NN[C@@]1(C(N)=O)CCNc2ccccc2[C@@H]1CS[C@H]1CCCCS1 | 122.2 |

**C18H27NO3SSi (±1.4 kJ/mol)**

| isomer | enthalpy above the lowest of these (kJ/mol) |
| --- | --- |
| C[C@@]12C[C@H]([Si](C)(C)C)CS[C@@H]1COC[C@H]2C(=O)Oc1ccccn1 | 0.0 |
| C[C@@]12C[C@@H]([Si](C)(C)C)CS[C@@H]1COC[C@H]2C(=O)Oc1ccccn1 | 2.6 |
| C[C@@]12C[C@@H]([Si](C)(C)C)CS[C@H]1COC[C@@H]2C(=O)Oc1ccccn1 | 7.6 |
| C[C@@]12C[C@H]([Si](C)(C)C)CS[C@@H]1COC[C@@H]2C(=O)Oc1ccccn1 | 12.1 |

**C6H10ClN (±0.8 kJ/mol)**

| isomer | enthalpy above the lowest of these (kJ/mol) |
| --- | --- |
| ClCC/N=C/C1CC1 | 0.0 |
| ClCC/N=C\C1CC1 | 12.3 |

**C15H22BFN2O2S (±1.3 kJ/mol)**

| isomer | enthalpy above the lowest of these (kJ/mol) |
| --- | --- |
| CC(C)[C@@H]1Cc2c(CCC[C@@H]3[C@H](F)[N@@]3B(O)O)ccnc2S1 | 0.0 |
| CC(C)[C@@H]1Cc2c(CCC[C@@H]3[C@@H](F)[N@@]3B(O)O)ccnc2S1 | 6.2 |
| CC(C)[C@@H]1Cc2c(CCC[C@@H]3[C@H](F)[N@]3B(O)O)ccnc2S1 | 6.8 |
| CC(C)[C@@H]1Cc2c(CCC[C@H]3[C@@H](F)[N@@]3B(O)O)ccnc2S1 | 9.3 |